## Calculated enthalpies of isomers (isolated molecules, 298.15 K)

### C4H4N6O2S (±0.6 kcal/mol)

isomer: relative enthalpy (kcal/mol)
NS(=O)(=O)c1ncc2nn[nH]c2n1: 0.0
N#Cn1nc([N+](=O)[O-])c(S)c1NN: 94.2

### C8H12BrNO2 (±0.2 kcal/mol)

CC(=O)N[C@H]1CCC(=O)[C@H](Br)C1: 0.0
CC(=O)N[C@H]1CCC(=O)[C@@H](Br)C1: 1.2

### C6H10NP (±0.18 kcal/mol)

C/C(=C\C#N)P(C)C: 0.0
C/C(=C/C#N)P(C)C: 1.2

### C20H35NO2 (±0.3 kcal/mol)

CC[C@H]1C[C@@H](CC[C@H]2C[C@H]3CCCO[C@@H]23)CCC[C@@H]1NC(C)=O: 0.0
CC[C@H]1C[C@H](CC[C@H]2C[C@H]3CCCO[C@@H]23)CCC[C@H]1NC(C)=O: 1.4
CC[C@H]1C[C@H](CC[C@H]2C[C@H]3CCCO[C@@H]23)CCC[C@@H]1NC(C)=O: 4.2
CC[C@H]1C[C@H](CC[C@H]2C[C@@H]3CCCO[C@H]32)CCC[C@@H]1NC(C)=O: 13.3

### C8H16O2 (±0.5 kcal/mol)

C[C@H](CC(C)(C)C)C(=O)O: 0.0
CC(=O)O[C@H](C)CC(C)C: 5.8
CCC(C)(C)COC(C)=O: 7.8
CCCC(C)(C)C(=O)OC: 11.3
COC(=O)CCCC(C)C: 12.6
CCCCCCC(=O)OC: 14.0
OC[C@H]1CCCC[C@@H]1CO: 21.3
CC(C)(C)[C@H](O)C[C@H]1CO1: 45.4

### C6H12BrN (±0.18 kcal/mol)

NC[C@H]1CC[C@H](Br)C1: 0.0
NC[C@H]1CC[C@@H](Br)C1: 0.2